**Geometry, calculated (isolated molecules, Å, at the energy minimum)**

**C[C@H](c1cnccn1)[C@]12CCN[C@@H]1CSC2, C12H17N3S**

Rotational constants (GHz): 0.818, 0.393, 0.314

33
C[C@H](c1cnccn1)[C@]12CCN[C@@H]1CSC2
C -0.8094 -0.7231 1.7267
C 0.2315 -0.4640 0.6342
C 1.1580 0.6292 1.1085
C 2.5277 0.3941 1.2630
N 3.3792 1.3247 1.6891
C 2.8469 2.5168 1.9636
C 1.4887 2.7629 1.8153
N 0.6375 1.8274 1.3924
C -0.3211 -0.1346 -0.7852
C -1.5483 0.7836 -0.7498
C -2.7449 -0.1992 -0.6151
N -2.1911 -1.5628 -0.8318
C -0.9362 -1.3313 -1.5200
C 0.1183 -2.4083 -1.6279
S 1.6062 -1.4353 -2.0989
C 0.8401 0.1996 -1.7177
H -1.4005 0.1715 1.9158
H -0.2959 -0.9752 2.6550
H -1.4684 -1.5406 1.4513
H 0.8511 -1.3567 0.5386
H 2.9398 -0.5780 1.0215
H 3.5183 3.2909 2.3099
H 1.0744 3.7360 2.0441
H -1.5112 1.5121 0.0549
H -1.6156 1.3259 -1.6938
H -3.5155 0.0435 -1.3497
H -3.1996 -0.1473 0.3730
H -2.8242 -2.1166 -1.3922
H -1.1105 -0.9737 -2.5489
H 0.2757 -2.9310 -0.6864
H -0.0865 -3.1315 -2.4133
H 0.4795 0.6522 -2.6398
H 1.6062 0.8387 -1.2864

**C[C@H](c1cnccn1)[C@@]12CCN[C@H]1CSC2, C12H17N3S**

Rotational constants (GHz): 0.862, 0.382, 0.369

33
C[C@H](c1cnccn1)[C@@]12CCN[C@H]1CSC2
C -1.9421 1.5909 0.0405
C -0.5537 0.9997 0.3070
C 0.2241 1.0060 -0.9867
C 1.4635 1.6508 -1.0754
N 2.1781 1.7006 -2.1924
C 1.6364 1.0961 -3.2542
C 0.3893 0.4955 -3.1924
N -0.3303 0.4566 -2.0683
C -0.6445 -0.3770 1.0289
C -1.2735 -1.4701 0.1496
C -0.0584 -2.1685 -0.5253
N 1.1416 -1.4813 0.0077
C 0.7068 -1.0381 1.3161
C 1.5262 -0.0906 2.1593
S 0.2864 0.4883 3.3857
C -1.1672 -0.1552 2.4462
H -2.5120 1.7163 0.9583
H -2.5089 0.9641 -0.6442
H -1.8403 2.5718 -0.4227
H -0.0357 1.6759 0.9913
H 1.8824 2.1450 -0.2072
H 2.2029 1.1129 -4.1754
H -0.0505 0.0425 -4.0717
H -1.9585 -1.0742 -0.5940
H -1.8179 -2.1789 0.7737
H -0.0895 -2.0714 -1.6081
H -0.0549 -3.2327 -0.2725
H 1.9267 -2.1163 0.0608
H 0.4744 -1.8996 1.9669
H 2.3371 -0.5823 2.6909
H 1.9230 0.7438 1.5860
H -1.4940 -1.0943 2.8896
H -1.9670 0.5735 2.5323